# Effects of one substituent (computed, isolated molecules, 298.15 K, ±0.5 kcal/mol)

## Bond dissociation enthalpy

substituent: molecule, product, bond dissociation enthalpy (kcal/mol)
silyl: CSCC(=O)OC[SiH3], CSC[C]=O + [O]C[SiH3], 92.2
fluoro: CSCC(=O)OCF, CSC[C]=O + [O]CF, 93.8
chloro: CSCC(=O)OCCl, CSC[C]=O + [O]CCl, 95.9
bromo: CSCC(=O)OCBr, CSC[C]=O + [O]CBr, 96.0
acetoxy: CSCC(=O)OCOC(C)=O, CSC[C]=O + CC(=O)OC[O], 96.4
methoxy: COCOC(=O)CSC, COC[O] + CSC[C]=O, 96.8
methylthio: CSCOC(=O)CSC, CSC[O] + CSC[C]=O, 97.7
nitro: CSCC(=O)OC[N+](=O)[O-], CSC[C]=O + [O]C[N+](=O)[O-], 98.4
hydroxy: CSCC(=O)OCO, CSC[C]=O + [O]CO, 98.5
mercapto: CSCC(=O)OCS, CSC[C]=O + [O]CS, 98.8
acetyl: CSCC(=O)OCC(C)=O, CSC[C]=O + CC(=O)C[O], 98.8
amino: CSCC(=O)OCN, CSC[C]=O + NC[O], 98.8
trifluoromethyl: CSCC(=O)OCC(F)(F)F, CSC[C]=O + [O]CC(F)(F)F, 99.1
cyclopropyl: CSCC(=O)OCC1CC1, CSC[C]=O + [O]CC1CC1, 99.2
ethynyl: C#CCOC(=O)CSC, C#CC[O] + CSC[C]=O, 99.3
dimethylamino: CSCC(=O)OCN(C)C, CSC[C]=O + CN(C)C[O], 99.3
hydroxymethyl: CSCC(=O)OCCO, CSC[C]=O + [O]CCO, 99.3
formyl: CSCC(=O)OCC=O, CSC[C]=O + [O]CC=O, 99.4
carbamoyl: CSCC(=O)OCC(N)=O, CSC[C]=O + NC(=O)C[O], 99.5
tert-butyl: CSCC(=O)OCC(C)(C)C, CSC[C]=O + CC(C)(C)C[O], 99.5
H: COC(=O)CSC, C[O] + CSC[C]=O, 99.6
cyano: CSCC(=O)OCC#N, CSC[C]=O + N#CC[O], 99.7
methyl: CCOC(=O)CSC, CC[O] + CSC[C]=O, 99.7
ethyl: CCCOC(=O)CSC, CCC[O] + CSC[C]=O, 99.9
isopropyl: CSCC(=O)OCC(C)C, CSC[C]=O + CC(C)C[O], 99.9
aminomethyl: CSCC(=O)OCCN, CSC[C]=O + NCC[O], 100.0
vinyl: C=CCOC(=O)CSC, C=CC[O] + CSC[C]=O, 100.1
phenyl: CSCC(=O)OCc1ccccc1, CSC[C]=O + [O]Cc1ccccc1, 100.2
acetamido: CSCC(=O)OCNC(C)=O, CSC[C]=O + CC(=O)NC[O], 100.3
carboxy: CSCC(=O)OCC(=O)O, CSC[C]=O + [O]CC(=O)O, 100.4
benzyl: CSCC(=O)OCCc1ccccc1, CSC[C]=O + [O]CCc1ccccc1, 100.8
methylsulfonyl: CSCC(=O)OCS(C)(=O)=O, CSC[C]=O + CS(=O)(=O)C[O], 100.9
methoxycarbonyl: COC(=O)COC(=O)CSC, COC(=O)C[O] + CSC[C]=O, 101.5

vinyl: C=CCPC=O, C=C[CH]PC=O + [H], 85.8
4-methoxyphenyl: COc1ccc(CPC=O)cc1, COc1ccc([CH]PC=O)cc1 + [H], 86.8
carbamoyl: NC(=O)CPC=O, NC(=O)[CH]PC=O + [H], 93.5
trimethylsilyl: C[Si](C)(C)CPC=O, C[Si](C)(C)[CH]PC=O + [H], 94.6
H: CPC=O, [CH2]PC=O + [H], 98.5
2-oxopropyl: CC(=O)CCPC=O, CC(=O)C[CH]PC=O + [H], 98.5

## Loss of hydrogen bromide

substituent: molecule, product, reaction enthalpy (kcal/mol)
H: CCC(Br)C(C)(C)C, CC=CC(C)(C)C + Br, 16.2
2-hydroxyethyl: CC(C)(C)C(Br)CCCCO, CC(C)(C)C=CCCCO + Br, 16.5
methoxymethyl: COCCCC(Br)C(C)(C)C, COCCC=CC(C)(C)C + Br, 17.1
hydroxy: CC(C)(C)C(Br)CCO, CC(C)(C)C=CCO + Br, 17.2
fluoro: CC(C)(C)C(Br)CCF, CC(C)(C)C=CCF + Br, 17.5
4-chlorophenyl: CC(C)(C)C(Br)CCc1ccc(Cl)cc1, CC(C)(C)C=CCc1ccc(Cl)cc1 + Br, 17.6